A relaxed molecule: calculated positions (Å); atoms in no particular order

atom x y z
H1 2.419 0.208 1.824
H2 1.225 -1.041 2.245
C3 1.899 0.099 -0.805
H4 -1.213 2.226 -0.220
H5 -2.557 0.853 -1.649
H6 -2.645 0.250 -0.009
H7 2.536 -1.426 1.141
N8 1.017 -0.275 0.296
C9 0.086 0.827 0.655
H10 -0.200 1.442 -1.404
H11 2.420 1.049 -0.609
H12 1.347 0.191 -1.735
H13 -1.241 -0.366 1.627
H14 0.698 1.695 0.944
C15 -1.635 -1.045 -1.376
H16 -0.259 -1.537 -0.122
H17 -2.538 -1.519 -1.758
H18 2.648 -0.678 -0.937
H19 -0.242 0.448 2.641
C20 -1.981 0.348 -0.870
N21 -0.762 0.514 1.781
C22 -0.804 1.259 -0.516
H23 -0.928 -0.973 -2.213
O24 -1.132 -1.901 -0.369
C25 1.839 -0.646 1.442

SMILES: CN(C)[C@H](N)CCCO